Bond strengths, computed (isolated molecules, 298.15 K, some bonds left out, machine-learned potential, ±2 kJ/mol)

CCC1OCCCC1N

bond	radicals formed	bond dissociation enthalpy (kJ/mol)
C-N	CCC1[CH]CCCO1 + [NH2] (amino radical)	366
C-C	[CH2]C (ethyl radical) + NC1[CH]OCCC1	367
C-C	[CH3] (methyl radical) + [CH2]C1OCCCC1N	378
C-H	CCC1OCCC[C]1N + [H] (hydrogen atom)	388
C-H	CC[C]1OCCCC1N + [H] (hydrogen atom)	401
C-H	CCC1O[CH]CCC1N + [H] (hydrogen atom)	403
C-H	C[CH]C1OCCCC1N + [H] (hydrogen atom)	417
C-H	CCC1OCC[CH]C1N + [H] (hydrogen atom)	418
N-H	CCC1OCCCC1[NH] + [H] (hydrogen atom)	419
C-H	CCC1OC[CH]CC1N + [H] (hydrogen atom)	419
C-H	[CH2]CC1OCCCC1N + [H] (hydrogen atom)	425

CCC1OCCCO1

bond	radicals formed	bond dissociation enthalpy (kJ/mol)
C-C	[CH2]C (ethyl radical) + [CH]1OCCCO1	374
C-C	[CH3] (methyl radical) + [CH2]C1OCCCO1	385
C-H	CC[C]1OCCCO1 + [H] (hydrogen atom)	401
C-H	CCC1O[CH]CCO1 + [H] (hydrogen atom)	403
C-H	C[CH]C1OCCCO1 + [H] (hydrogen atom)	422
C-H	[CH2]CC1OCCCO1 + [H] (hydrogen atom)	425
C-H	CCC1OC[CH]CO1 + [H] (hydrogen atom)	426

CCCC1CCCCC1

bond	radicals formed	bond dissociation enthalpy (kJ/mol)
C-C	[CH2]CC + [CH]1CCCCC1	368
C-C	[CH2]C (ethyl radical) + [CH2]C1CCCCC1	369
C-C	[CH3] (methyl radical) + [CH2]CC1CCCCC1	373
C-H	CCC[C]1CCCCC1 + [H] (hydrogen atom)	407
C-H	C[CH]CC1CCCCC1 + [H] (hydrogen atom)	411
C-H	CC[CH]C1CCCCC1 + [H] (hydrogen atom)	414
C-H	CCCC1C[CH]CCC1 + [H] (hydrogen atom)	414
C-H	CCCC1[CH]CCCC1 + [H] (hydrogen atom)	414
C-H	CCCC1CC[CH]CC1 + [H] (hydrogen atom)	414
C-H	[CH2]CCC1CCCCC1 + [H] (hydrogen atom)	424

CCCOC1CC1OC

bond	radicals formed	bond dissociation enthalpy (kJ/mol)
C-C	[CH2]C (ethyl radical) + [CH2]OC1CC1OC	364
C-C	[CH3] (methyl radical) + [CH2]COC1CC1OC	379
C-O	CCCOC1[CH]C1 + C[O] (methoxy radical)	394
C-O	CCC[O] + COC1[CH]C1	395
C-H	CC[CH]OC1CC1OC + [H] (hydrogen atom)	401
C-H	[CH2]OC1CC1OCCC + [H] (hydrogen atom)	406
C-H	C[CH]COC1CC1OC + [H] (hydrogen atom)	419
C-H	[CH2]CCOC1CC1OC + [H] (hydrogen atom)	425
C-H	CCCO[C]1CC1OC + [H] (hydrogen atom)	432
C-H	CCCOC1C[C]1OC + [H] (hydrogen atom)	433
C-H	CCCOC1[CH]C1OC + [H] (hydrogen atom)	461

CCCOc1nnno1

bond	radicals formed	bond dissociation enthalpy (kJ/mol)
C-O	[CH2]CC + [O]c1nnno1	325
C-C	[CH3] (methyl radical) + [CH2]COc1nnno1	381
C-C	[CH2]C (ethyl radical) + [CH2]Oc1nnno1	386
C-H	C[CH]COc1nnno1 + [H] (hydrogen atom)	415
C-H	CC[CH]Oc1nnno1 + [H] (hydrogen atom)	419
C-H	[CH2]CCOc1nnno1 + [H] (hydrogen atom)	427

CCCS(=O)(=O)C1CC1

bond	radicals formed	bond dissociation enthalpy (kJ/mol)
C-S	[CH2]CC + O=[S](=O)C1CC1	305
C-S	CCC[S](=O)=O + [CH]1CC1	340
C-C	[CH3] (methyl radical) + [CH2]CS(=O)(=O)C1CC1	372
C-C	[CH2]C (ethyl radical) + [CH2]S(=O)(=O)C1CC1	385
C-H	C[CH]CS(=O)(=O)C1CC1 + [H] (hydrogen atom)	406
C-H	CC[CH]S(=O)(=O)C1CC1 + [H] (hydrogen atom)	420
C-H	[CH2]CCS(=O)(=O)C1CC1 + [H] (hydrogen atom)	426
C-H	CCCS(=O)(=O)[C]1CC1 + [H] (hydrogen atom)	455
C-H	CCCS(=O)(=O)C1[CH]C1 + [H] (hydrogen atom)	457

CCCc1ccccn1

bond	radicals formed	bond dissociation enthalpy (kJ/mol)
C-C	[CH2]C (ethyl radical) + [CH2]c1ccccn1	327
C-H	CC[CH]c1ccccn1 + [H] (hydrogen atom)	370
C-C	[CH3] (methyl radical) + [CH2]Cc1ccccn1	377
C-H	C[CH]Cc1ccccn1 + [H] (hydrogen atom)	415
C-C	[CH2]CC + [c]1ccccn1	416
C-H	[CH2]CCc1ccccn1 + [H] (hydrogen atom)	424
C-H	CCCc1ccc[c]n1 + [H] (hydrogen atom)	447
C-H	CCCc1c[c]ccn1 + [H] (hydrogen atom)	467
C-H	CCCc1[c]cccn1 + [H] (hydrogen atom)	472
C-H	CCCc1cc[c]cn1 + [H] (hydrogen atom)	475

CCCc1ccnnn1

bond	radicals formed	bond dissociation enthalpy (kJ/mol)
C-C	[CH2]C (ethyl radical) + [CH2]c1ccnnn1	333
C-H	CC[CH]c1ccnnn1 + [H] (hydrogen atom)	372
C-C	[CH3] (methyl radical) + [CH2]Cc1ccnnn1	378
C-H	C[CH]Cc1ccnnn1 + [H] (hydrogen atom)	414
C-C	[CH2]CC + [c]1ccnnn1	422
C-H	[CH2]CCc1ccnnn1 + [H] (hydrogen atom)	425
C-H	CCCc1c[c]nnn1 + [H] (hydrogen atom)	449
C-H	CCCc1[c]cnnn1 + [H] (hydrogen atom)	464